Computed conformers (isolated molecules, atoms numbered as in the SMILES, hydrogens last, ±0.4 kJ/mol):

**O/N=C(\F)Cc1ccc(C(F)(F)F)cc1**

conformer,shape,relative energy (kJ/mol)
1,H16-O1-N2-C3 -180°; N2-C3-C5-C6 112°; C3-C5-C6-C7 -69°; C8-C9-C10-F11 -49°,0.0
2,H16-O1-N2-C3 180°; N2-C3-C5-C6 113°; C3-C5-C6-C7 -84°; C8-C9-C10-F11 -153°,0.3
3,H16-O1-N2-C3 180°; N2-C3-C5-C6 112°; C3-C5-C6-C7 95°; C8-C9-C10-F11 -59°,0.3

**CCOc1ccnc(CN(C)C)c1**

conformer,shape,relative energy (kJ/mol)
1,C1-C2-O3-C4 -179°; C2-O3-C4-C5 179°; N7-C8-C9-N10 -146°; C8-C9-N10-C11 70°,0.0
2,C1-C2-O3-C4 -180°; C2-O3-C4-C5 -1°; N7-C8-C9-N10 153°; C8-C9-N10-C11 -71°,2.2
3,C1-C2-O3-C4 79°; C2-O3-C4-C5 -179°; N7-C8-C9-N10 148°; C8-C9-N10-C11 168°,3.6
4,C1-C2-O3-C4 179°; C2-O3-C4-C5 180°; N7-C8-C9-N10 -86°; C8-C9-N10-C11 -64°,8.1
5,C1-C2-O3-C4 -180°; C2-O3-C4-C5 -1°; N7-C8-C9-N10 -86°; C8-C9-N10-C11 -63°,8.3

**O[C@H]1C=CCC[C@H]1C1CCC1**

conformer,shape,relative energy (kJ/mol)
1,H12-O1-C2-C3 -42°; C6-C7-C8-C9 -172°,0.0
2,H12-O1-C2-C3 165°; C6-C7-C8-C9 -70°,3.3
3,H12-O1-C2-C3 -64°; C6-C7-C8-C9 -162°,5.4
4,H12-O1-C2-C3 -44°; C6-C7-C8-C9 -171°,5.9
5,H12-O1-C2-C3 -47°; C6-C7-C8-C9 -66°,6.8

**CO/C=C/COO**

conformer,shape,relative energy (kJ/mol)
1,C1-O2-C3-C4 0°; C3-C4-C5-O6 110°; C4-C5-O6-O7 -72°; C5-O6-O7-H15 85°,0.0
2,C1-O2-C3-C4 -1°; C3-C4-C5-O6 -110°; C4-C5-O6-O7 -172°; C5-O6-O7-H15 -117°,3.1
3,C1-O2-C3-C4 -2°; C3-C4-C5-O6 -115°; C4-C5-O6-O7 67°; C5-O6-O7-H15 120°,4.2
4,C1-O2-C3-C4 0°; C3-C4-C5-O6 -106°; C4-C5-O6-O7 -68°; C5-O6-O7-H15 113°,4.4
5,C1-O2-C3-C4 -170°; C3-C4-C5-O6 109°; C4-C5-O6-O7 -71°; C5-O6-O7-H15 87°,8.9

**O=C(O)/C(=C/B(O)O)C1CC1**

conformer,shape,relative energy (kJ/mol)
1,O1-C2-O3-H12 1°; O1-C2-C4-C5 -165°; C4-C5-B6-O7 -9°; C5-B6-O7-H14 6°; C5-B6-O8-H15 178°,0.0
2,O1-C2-O3-H12 0°; O1-C2-C4-C5 -179°; C4-C5-B6-O7 -177°; C5-B6-O7-H14 0°; C5-B6-O8-H15 180°,0.5
3,O1-C2-O3-H12 -1°; O1-C2-C4-C5 161°; C4-C5-B6-O7 -147°; C5-B6-O7-H14 -178°; C5-B6-O8-H15 1°,1.9

**O=C(O)/C(=C\B(O)O)C1CC1**

conformer,shape,relative energy (kJ/mol)
1,O1-C2-O3-H12 -177°; O1-C2-C4-C5 17°; C4-C5-B6-O7 169°; C5-B6-O7-H14 180°; C5-B6-O8-H15 1°; hydrogen bond O8-H···O1 1.72 Å,0.0
2,O1-C2-O3-H12 -5°; O1-C2-C4-C5 107°; C4-C5-B6-O7 -10°; C5-B6-O7-H14 -180°; C5-B6-O8-H15 -2°,15.2
3,O1-C2-O3-H12 -1°; O1-C2-C4-C5 176°; C4-C5-B6-O7 -94°; C5-B6-O7-H14 8°; C5-B6-O8-H15 -9°,16.4
4,O1-C2-O3-H12 -4°; O1-C2-C4-C5 104°; C4-C5-B6-O7 -6°; C5-B6-O7-H14 -180°; C5-B6-O8-H15 179°,25.0